Calculated conformers (isolated molecules, atoms numbered as in the SMILES, hydrogens last, ±0.1 kcal/mol)

**O=C(/C=C/CCl)C[C@H]1CO1**

conformer	shape	ΔE (kcal/mol)
1	O1-C2-C3-C4 172°; C3-C4-C5-Cl6 -120°; O1-C2-C7-C8 -93°; C2-C7-C8-C9 -154°	0.00
2	O1-C2-C3-C4 173°; C3-C4-C5-Cl6 -2°; O1-C2-C7-C8 -97°; C2-C7-C8-C9 -158°	0.42
3	O1-C2-C3-C4 -2°; C3-C4-C5-Cl6 -1°; O1-C2-C7-C8 0°; C2-C7-C8-C9 95°	0.56
4	O1-C2-C3-C4 178°; C3-C4-C5-Cl6 -122°; O1-C2-C7-C8 2°; C2-C7-C8-C9 95°	0.59
5	O1-C2-C3-C4 173°; C3-C4-C5-Cl6 120°; O1-C2-C7-C8 -97°; C2-C7-C8-C9 -158°	0.69

**O=C(/C=C\CCl)C[C@H]1CO1**

conformer	shape	ΔE (kcal/mol)
1	O1-C2-C3-C4 -15°; C3-C4-C5-Cl6 -154°; O1-C2-C7-C8 -107°; C2-C7-C8-C9 -147°	0.00
2	O1-C2-C3-C4 2°; C3-C4-C5-Cl6 176°; O1-C2-C7-C8 -121°; C2-C7-C8-C9 -150°	0.06
3	O1-C2-C3-C4 13°; C3-C4-C5-Cl6 152°; O1-C2-C7-C8 -125°; C2-C7-C8-C9 -150°	0.17
4	O1-C2-C3-C4 -10°; C3-C4-C5-Cl6 -163°; O1-C2-C7-C8 0°; C2-C7-C8-C9 94°	0.24
5	O1-C2-C3-C4 -19°; C3-C4-C5-Cl6 -142°; O1-C2-C7-C8 1°; C2-C7-C8-C9 96°	0.27

**CC[Si@](C)(/C=C(/C[C@H](O)Cl)c1nnns1)CNOC**

conformer	shape	ΔE (kcal/mol)
1	C1-C2-Si3-C4 57°; C2-Si3-C5-C6 173°; C5-C6-C7-C8 -85°; C6-C7-C8-O9 55°; C7-C8-O9-H32 -60°; hydrogen bond O9-H···O18 1.90 Å	0.00
2	C1-C2-Si3-C4 61°; C2-Si3-C5-C6 -87°; C5-C6-C7-C8 0°; C6-C7-C8-O9 -70°; C7-C8-O9-H32 -179°	3.67
3	C1-C2-Si3-C4 80°; C2-Si3-C5-C6 -47°; C5-C6-C7-C8 100°; C6-C7-C8-O9 58°; C7-C8-O9-H32 -179°	4.05
4	C1-C2-Si3-C4 76°; C2-Si3-C5-C6 -45°; C5-C6-C7-C8 101°; C6-C7-C8-O9 58°; C7-C8-O9-H32 -178°	4.08
5	C1-C2-Si3-C4 57°; C2-Si3-C5-C6 163°; C5-C6-C7-C8 -110°; C6-C7-C8-O9 -174°; C7-C8-O9-H32 180°	4.19

**CC[Si@](C)(/C=C(\C[C@H](O)Cl)c1nnns1)CNOC**

conformer	shape	ΔE (kcal/mol)
1	C1-C2-Si3-C4 -63°; C2-Si3-C5-C6 -125°; C5-C6-C7-C8 -107°; C6-C7-C8-O9 177°; C7-C8-O9-H32 173°	0.00
2	C1-C2-Si3-C4 71°; C2-Si3-C5-C6 -50°; C5-C6-C7-C8 -121°; C6-C7-C8-O9 175°; C7-C8-O9-H32 173°	0.35
3	C1-C2-Si3-C4 -63°; C2-Si3-C5-C6 158°; C5-C6-C7-C8 -119°; C6-C7-C8-O9 173°; C7-C8-O9-H32 173°	1.62
4	C1-C2-Si3-C4 55°; C2-Si3-C5-C6 179°; C5-C6-C7-C8 -121°; C6-C7-C8-O9 173°; C7-C8-O9-H32 173°	1.91
5	C1-C2-Si3-C4 -56°; C2-Si3-C5-C6 179°; C5-C6-C7-C8 -120°; C6-C7-C8-O9 172°; C7-C8-O9-H32 172°	2.08

**CC[Si@](C)(/C=C(\C[C@@H](O)Cl)c1nnns1)CNOC**

conformer	shape	ΔE (kcal/mol)
1	C1-C2-Si3-C4 -54°; C2-Si3-C5-C6 140°; C5-C6-C7-C8 91°; C6-C7-C8-O9 -75°; C7-C8-O9-H32 62°	0.00
2	C1-C2-Si3-C4 -59°; C2-Si3-C5-C6 13°; C5-C6-C7-C8 106°; C6-C7-C8-O9 179°; C7-C8-O9-H32 -174°	1.98
3	C1-C2-Si3-C4 -56°; C2-Si3-C5-C6 -10°; C5-C6-C7-C8 -93°; C6-C7-C8-O9 62°; C7-C8-O9-H32 -74°; hydrogen bond O9-H···O18 1.83 Å	2.16
4	C1-C2-Si3-C4 -179°; C2-Si3-C5-C6 -171°; C5-C6-C7-C8 -115°; C6-C7-C8-O9 57°; C7-C8-O9-H32 -177°	2.28
5	C1-C2-Si3-C4 -55°; C2-Si3-C5-C6 59°; C5-C6-C7-C8 -117°; C6-C7-C8-O9 -88°; C7-C8-O9-H32 44°; hydrogen bond O9-H···N12 1.86 Å	2.65

**CCCOC(=O)NCC=O**

conformer	shape	ΔE (kcal/mol)
1	C1-C2-C3-O4 -59°; C2-C3-O4-C5 -84°; C3-O4-C5-O6 -2°; O4-C5-N7-C8 178°; C5-N7-C8-C9 -179°	0.00
2	C1-C2-C3-O4 -64°; C2-C3-O4-C5 179°; C3-O4-C5-O6 0°; O4-C5-N7-C8 180°; C5-N7-C8-C9 -180°	0.02
3	C1-C2-C3-O4 -64°; C2-C3-O4-C5 104°; C3-O4-C5-O6 3°; O4-C5-N7-C8 -178°; C5-N7-C8-C9 177°	0.24
4	C1-C2-C3-O4 -178°; C2-C3-O4-C5 -83°; C3-O4-C5-O6 -1°; O4-C5-N7-C8 166°; C5-N7-C8-C9 -96°	0.84
5	C1-C2-C3-O4 63°; C2-C3-O4-C5 -180°; C3-O4-C5-O6 -1°; O4-C5-N7-C8 -165°; C5-N7-C8-C9 89°	0.92